Geometry and vibrations, calculated (isolated molecules, Å, at the energy minimum)

**Cc1cc(C(C)C)c(C(F)(F)F)s1, C9H11F3S**

24
C9H11F3S
C 3.137 -0.014 1.878
C 1.712 0.045 1.432
C 1.223 -0.083 0.163
C -0.196 0.026 0.075
C -0.963 -0.079 -1.216
C -0.543 1.028 -2.182
C -0.769 -1.458 -1.846
C -0.742 0.236 1.313
C -2.185 0.404 1.636
F -2.376 0.584 2.947
F -2.728 1.459 1.009
F -2.914 -0.663 1.274
S 0.442 0.303 2.558
H 3.444 0.917 2.353
H 3.779 -0.183 1.016
H 3.300 -0.823 2.588
H 1.866 -0.252 -0.689
H -2.023 0.048 -0.998
H -1.133 0.977 -3.096
H -0.683 2.011 -1.735
H 0.508 0.926 -2.455
H 0.278 -1.622 -2.102
H -1.356 -1.541 -2.761
H -1.080 -2.247 -1.163

Harmonic vibrations (cm^-1): 21, 49, 82, 102, 114, 123, 171, 224, 234, 256, 284, 307, 310, 322, 395, 444, 468, 506, 560, 570, 601, 633, 711, 714, 756, 853, 873, 935, 976, 990, 1006, 1042, 1064, 1082, 1140, 1165, 1173, 1195, 1205, 1252, 1326, 1349, 1385, 1403, 1411, 1421, 1426, 1490, 1493, 1498, 1502, 1508, 1515, 1538, 1618, 3033, 3035, 3045, 3078, 3107, 3113, 3115, 3120, 3122, 3133, 3201
Zero-point energy: 5.014 eV
Entropy at 298.15 K (vibrations below 60 cm^-1 counted as 60): 488.5 J/(mol K)
Rotational constants (GHz): 0.783, 0.670, 0.421

**Cc1cc(C(C)C)c(C)cc1SC#Cc1ncno1, C15H16N2OS**

35
C15H16N2OS
C 0.735 -1.924 1.457
C -0.235 -0.957 0.847
C -0.313 0.355 1.313
C -1.199 1.299 0.797
C -1.208 2.716 1.330
C -0.186 3.566 0.570
C -0.958 2.803 2.832
C -2.051 0.926 -0.254
C -3.035 1.886 -0.865
C -1.976 -0.375 -0.742
C -1.088 -1.303 -0.204
S -1.174 -2.958 -0.852
C 0.375 -3.155 -1.465
C 1.490 -3.344 -1.902
C 2.796 -3.554 -2.392
N 3.855 -2.823 -2.194
C 4.798 -3.520 -2.902
N 4.373 -4.599 -3.493
O 3.017 -4.634 -3.158
H 1.106 -1.540 2.404
H 1.587 -2.092 0.798
H 0.266 -2.892 1.630
H 0.344 0.637 2.125
H -2.198 3.133 1.140
H -0.219 4.602 0.908
H 0.820 3.182 0.740
H -0.371 3.549 -0.504
H 0.065 2.526 3.085
H -1.634 2.153 3.387
H -1.108 3.827 3.173
H -3.539 1.425 -1.711
H -3.797 2.186 -0.144
H -2.547 2.795 -1.218
H -2.619 -0.677 -1.559
H 5.828 -3.216 -2.977

Harmonic vibrations (cm^-1): 18, 20, 23, 41, 67, 90, 110, 131, 163, 169, 176, 200, 225, 251, 261, 270, 290, 295, 303, 352, 372, 406, 410, 447, 466, 473, 488, 532, 546, 614, 642, 644, 727, 744, 745, 787, 852, 897, 899, 904, 921, 924, 933, 970, 976, 990, 1010, 1025, 1042, 1058, 1064, 1107, 1129, 1150, 1187, 1208, 1221, 1258, 1276, 1296, 1306, 1308, 1344, 1383, 1402, 1404, 1420, 1423, 1426, 1488, 1491, 1493, 1496, 1500, 1506, 1507, 1510, 1518, 1531, 1592, 1598, 1652, 2240, 3030, 3037, 3038, 3040, 3055, 3102, 3106, 3106, 3113, 3113, 3119, 3128, 3131, 3178, 3181, 3273
Zero-point energy: 7.568 eV
Entropy at 298.15 K (vibrations below 60 cm^-1 counted as 60): 596.9 J/(mol K)
Rotational constants (GHz): 0.643, 0.143, 0.132

**Cc1cc(C(C)C)ccc1C#Cc1cnc(CO)c(S(C)(=O)=O)n1, C18H20N2O3S**

44
C18H20N2O3S
C -0.867 1.869 -2.265
C 0.182 0.816 -2.466
C 0.852 0.690 -3.676
C 1.832 -0.283 -3.889
C 2.545 -0.388 -5.216
C 1.571 -0.682 -6.356
C 3.356 0.873 -5.509
C 2.141 -1.151 -2.844
C 1.491 -1.049 -1.623
C 0.513 -0.071 -1.424
C -0.148 0.022 -0.165
C -0.704 0.097 0.909
C -1.387 0.212 2.153
C -2.481 1.072 2.297
N -3.136 1.210 3.444
C -2.719 0.493 4.492
C -3.426 0.703 5.807
O -2.709 1.592 6.638
C -1.632 -0.376 4.324
S -1.084 -1.405 5.681
C 0.454 -2.057 5.129
O -2.021 -2.477 5.828
O -0.830 -0.539 6.802
N -0.968 -0.528 3.191
H -1.827 1.417 -2.015
H -0.600 2.532 -1.441
H -0.990 2.468 -3.164
H 0.599 1.375 -4.477
H 3.241 -1.227 -5.140
H 2.112 -0.805 -7.294
H 0.865 0.139 -6.483
H 1.001 -1.589 -6.163
H 4.070 1.077 -4.712
H 3.905 0.765 -6.445
H 2.701 1.740 -5.604
H 2.896 -1.912 -2.987
H 1.732 -1.723 -0.814
H -2.826 1.656 1.454
H -3.598 -0.256 6.302
H -4.384 1.166 5.589
H -1.959 1.098 6.988
H 0.795 -2.666 5.964
H 1.143 -1.241 4.936
H 0.294 -2.658 4.241

Harmonic vibrations (cm^-1): 10, 19, 21, 34, 45, 62, 85, 97, 111, 119, 145, 168, 175, 179, 192, 212, 213, 232, 248, 260, 264, 295, 304, 323, 335, 359, 366, 382, 434, 446, 457, 490, 498, 504, 511, 541, 544, 552, 569, 608, 621, 637, 659, 699, 725, 749, 774, 797, 838, 848, 889, 905, 932, 933, 948, 955, 974, 975, 977, 979, 989, 1016, 1065, 1073, 1091, 1118, 1139, 1141, 1158, 1161, 1180, 1197, 1212, 1237, 1257, 1288, 1295, 1314, 1344, 1351, 1354, 1357, 1366, 1378, 1395, 1403, 1419, 1421, 1447, 1451, 1452, 1456, 1480, 1489, 1493, 1497, 1499, 1508, 1510, 1514, 1540, 1551, 1598, 1607, 1658, 2274, 3033, 3034, 3038, 3038, 3044, 3070, 3103, 3107, 3112, 3117, 3119, 3132, 3135, 3167, 3175, 3178, 3191, 3199, 3200, 3761
Zero-point energy: 9.542 eV
Entropy at 298.15 K (vibrations below 60 cm^-1 counted as 60): 687.9 J/(mol K)
Rotational constants (GHz): 0.610, 0.069, 0.064